# Calculated reaction enthalpies from bond strengths (gas phase, 298.15 K, bond dissociation enthalpies in kcal/mol, from a machine-learned potential, ±0.6 kcal/mol)

Cc1ccc(C(CN)Cc2ccc(Cl)cc2)cc1 + bromine (BrBr) → Clc1ccc(CBr)cc1 + Cc1ccc(C(Br)CN)cc1: ΔH -5.9 kcal/mol
  broken: C-C in Cc1ccc(C(CN)Cc2ccc(Cl)cc2)cc1 66.9, Br-Br in bromine (BrBr) 46.0
  formed: C-Br in Clc1ccc(CBr)cc1 58.0, C-Br in Cc1ccc(C(Br)CN)cc1 60.8

C=CCOC(C=C)C1CC1 + ammonia (N) → C=CCOC(N)C=C + cyclopropane (C1CC1): ΔH 6.3 kcal/mol
  broken: C-C in C=CCOC(C=C)C1CC1 81.0, N-H in ammonia (N) 107.2
  formed: C-N in C=CCOC(N)C=C 73.2, C-H in cyclopropane (C1CC1) 108.7